**Geometry and vibrations (calculated, isolated molecules, Å, at the energy minimum)**

C=C[C@H](O)C(=O)COC(F)(F)F, C6H7F3O3

19
C6H7F3O3
C 2.6125 -0.8784 1.1656
C 1.4832 -0.2326 0.8906
C 0.1695 -0.9393 0.6518
O 0.2304 -2.3050 0.9338
C -0.2309 -0.7449 -0.8041
O -0.3514 -1.6963 -1.5405
C -0.3867 0.6541 -1.3660
O -0.6841 1.6332 -0.3665
C -1.9955 1.8410 -0.1594
F -2.1265 2.6743 0.8511
F -2.6002 2.3647 -1.2269
F -2.6449 0.7066 0.1310
H 2.6278 -1.9553 1.2413
H 3.5299 -0.3353 1.3364
H 1.4571 0.8489 0.8386
H -0.5971 -0.4682 1.2758
H 0.0799 -2.7626 0.0959
H -1.1393 0.6428 -2.1509
H 0.5663 0.9523 -1.7978

Harmonic vibrations (cm^-1): 45, 48, 63, 79, 98, 163, 232, 269, 299, 343, 393, 423, 442, 516, 523, 566, 610, 622, 647, 678, 694, 822, 883, 948, 962, 1018, 1028, 1037, 1106, 1161, 1195, 1218, 1232, 1280, 1317, 1322, 1324, 1355, 1390, 1427, 1443, 1485, 1689, 1777, 3027, 3088, 3150, 3161, 3178, 3260, 3724
Zero-point energy: 3.643 eV
Entropy at 298.15 K (vibrations below 60 cm^-1 counted as 60): 457.4 J/(mol K)
Rotational constants (GHz): 1.638, 0.553, 0.504

C=C[C@H](O)C(=O)CP(C)C, C7H13O2P

23
C7H13O2P
C -0.0518 -1.8251 -2.8548
C 0.4173 -0.5861 -2.7264
C -0.2907 0.5013 -1.9687
O -0.4528 1.6385 -2.7729
C 0.4974 0.8721 -0.7135
O 0.9687 1.9884 -0.6201
C 0.6059 -0.1420 0.3788
P -0.8772 -0.0140 1.5007
C -0.4219 1.5186 2.3968
C -0.3517 -1.2622 2.7385
H -0.9978 -2.1137 -2.4149
H 0.4904 -2.5769 -3.4093
H 1.3523 -0.2931 -3.1902
H -1.2668 0.1287 -1.6364
H 0.0529 2.3390 -2.3361
H 0.6064 -1.1492 -0.0382
H 1.5194 0.0313 0.9487
H -0.4686 2.3679 1.7172
H 0.5836 1.4585 2.8155
H -1.1369 1.6847 3.2020
H -1.0322 -1.2250 3.5885
H 0.6652 -1.0826 3.0905
H -0.4108 -2.2593 2.3042

Harmonic vibrations (cm^-1): 26, 46, 65, 94, 128, 188, 198, 206, 222, 271, 283, 306, 343, 414, 446, 472, 572, 674, 684, 704, 727, 736, 810, 846, 873, 904, 945, 949, 961, 971, 1017, 1077, 1141, 1152, 1189, 1228, 1286, 1308, 1320, 1335, 1335, 1430, 1457, 1460, 1465, 1469, 1476, 1480, 1688, 1751, 3011, 3027, 3030, 3052, 3116, 3118, 3122, 3129, 3134, 3143, 3164, 3239, 3695
Zero-point energy: 5.152 eV
Entropy at 298.15 K (vibrations below 60 cm^-1 counted as 60): 467.5 J/(mol K)
Rotational constants (GHz): 1.731, 0.682, 0.549

C=CCC(=O)[C@H](O)OC, C6H10O3

19
C6H10O3
C 1.6871 -1.0403 3.0334
C 1.6907 -1.0182 1.7027
C 0.8319 -0.1050 0.8904
C 0.0294 -0.8195 -0.1630
O 0.2177 -1.9672 -0.4958
C -1.0535 -0.0097 -0.8847
O -1.7123 -0.8007 -1.8078
O -0.3704 1.0708 -1.4578
C -1.2505 1.9716 -2.1122
H 2.3289 -1.7121 3.5840
H 1.0419 -0.3874 3.6065
H 2.3362 -1.6895 1.1518
H 1.4326 0.6315 0.3475
H 0.1534 0.4727 1.5214
H -1.7965 0.3689 -0.1707
H -1.1711 -1.5963 -1.9133
H -0.6442 2.7960 -2.4724
H -2.0007 2.3486 -1.4119
H -1.7507 1.4858 -2.9480

Harmonic vibrations (cm^-1): 36, 57, 88, 108, 154, 196, 220, 313, 355, 378, 420, 469, 533, 579, 624, 764, 865, 926, 942, 963, 1005, 1019, 1073, 1134, 1145, 1174, 1186, 1217, 1243, 1293, 1324, 1363, 1386, 1442, 1470, 1476, 1480, 1497, 1523, 1700, 1782, 2992, 3019, 3034, 3080, 3105, 3146, 3159, 3182, 3240, 3706
Zero-point energy: 4.252 eV
Entropy at 298.15 K (vibrations below 60 cm^-1 counted as 60): 421.5 J/(mol K)
Rotational constants (GHz): 3.318, 0.852, 0.723

C=CCC(=O)[C@H](O)Oc1ccccc1, C11H12O3

26
C11H12O3
C -3.0032 1.5697 -1.6723
C -2.3386 0.8685 -0.7563
C -2.7619 -0.4949 -0.2954
C -1.8287 -1.6048 -0.7114
O -2.2120 -2.7144 -1.0022
C -0.3219 -1.3229 -0.7146
O 0.3812 -2.4535 -1.0691
O -0.0548 -0.8776 0.5981
C 1.1226 -0.1972 0.7943
C 2.1865 -0.2273 -0.1006
C 3.3325 0.5104 0.1903
C 3.4250 1.2550 1.3580
C 2.3562 1.2624 2.2505
C 1.2049 0.5410 1.9720
H -2.6714 2.5523 -1.9735
H -3.8996 1.1807 -2.1373
H -1.4461 1.2845 -0.3030
H -2.7840 -0.5231 0.7978
H -3.7552 -0.7499 -0.6601
H -0.0834 -0.5177 -1.4159
H -0.2530 -3.1849 -1.0447
H 2.1440 -0.8368 -0.9904
H 4.1610 0.4867 -0.5035
H 4.3203 1.8187 1.5749
H 2.4160 1.8364 3.1643
H 0.3635 0.5385 2.6501

Harmonic vibrations (cm^-1): 28, 42, 69, 75, 84, 126, 185, 226, 253, 333, 353, 399, 419, 448, 472, 504, 532, 565, 599, 619, 645, 704, 724, 766, 828, 838, 848, 911, 936, 950, 980, 981, 999, 1016, 1034, 1046, 1069, 1100, 1106, 1155, 1171, 1196, 1213, 1237, 1264, 1297, 1318, 1327, 1328, 1361, 1394, 1447, 1468, 1474, 1494, 1533, 1640, 1650, 1695, 1780, 3038, 3039, 3115, 3146, 3162, 3185, 3192, 3203, 3212, 3220, 3242, 3699
Zero-point energy: 5.685 eV
Entropy at 298.15 K (vibrations below 60 cm^-1 counted as 60): 481.8 J/(mol K)
Rotational constants (GHz): 1.154, 0.414, 0.352